# Calculated reaction enthalpies from bond strengths (isolated molecules, 298.15 K, bond dissociation enthalpies in kJ/mol, ±3 kJ/mol)

COC(=O)CNC(=O)c1cccc(C=O)c1 + [H][H] → CO + O=CCNC(=O)c1cccc(C=O)c1
Broken: O-C in COC(=O)CNC(=O)c1cccc(C=O)c1 429, H-H in [H][H] 435
Formed: O-H in CO 438, C-H in O=CCNC(=O)c1cccc(C=O)c1 384
ΔH = 864 - 822 = 42 kJ/mol